**Calculated conformers (isolated molecules, atoms numbered as in the SMILES, hydrogens last, machine-learned potential, ±0.1 kcal/mol)**

CC(=O)/C=C/C=C\C=C\Br

| conformer | shape | relative energy (kcal/mol) |
| --- | --- | --- |
| 1 | C1-C2-C4-C5 0°; C4-C5-C6-C7 180°; C6-C7-C8-C9 -180° | 0.00 |
| 2 | C1-C2-C4-C5 -179°; C4-C5-C6-C7 -179°; C6-C7-C8-C9 179° | 0.15 |
| 3 | C1-C2-C4-C5 0°; C4-C5-C6-C7 174°; C6-C7-C8-C9 -43° | 2.82 |
| 4 | C1-C2-C4-C5 1°; C4-C5-C6-C7 39°; C6-C7-C8-C9 -175° | 3.40 |

CC(=O)/C=C/C=C/C=C/C1CC1

| conformer | shape | relative energy (kcal/mol) |
| --- | --- | --- |
| 1 | C1-C2-C4-C5 0°; C4-C5-C6-C7 -180°; C6-C7-C8-C9 -180°; C8-C9-C10-C11 16° | 0.00 |
| 2 | C1-C2-C4-C5 0°; C4-C5-C6-C7 180°; C6-C7-C8-C9 180°; C8-C9-C10-C11 -39° | 0.20 |
| 3 | C1-C2-C4-C5 179°; C4-C5-C6-C7 180°; C6-C7-C8-C9 -180°; C8-C9-C10-C11 16° | 0.29 |
| 4 | C1-C2-C4-C5 1°; C4-C5-C6-C7 -17°; C6-C7-C8-C9 179°; C8-C9-C10-C11 21° | 3.41 |
| 5 | C1-C2-C4-C5 180°; C4-C5-C6-C7 -18°; C6-C7-C8-C9 180°; C8-C9-C10-C11 -51° | 3.84 |